**Computed bond dissociation enthalpies (isolated molecules, 298.15 K, some bonds left out, machine-learned potential, ±2 kJ/mol)**

CSC(C)CN(C)C:

bond  radicals formed         bond dissociation enthalpy (kJ/mol)
C-H   [CH2]C(CN(C)C)SC + [H]  422
C-H   [CH2]N(C)CC(C)SC + [H]  391
C-H   [CH2]SC(C)CN(C)C + [H]  389
C-H   CS[C](C)CN(C)C + [H]    380
C-H   CSC(C)[CH]N(C)C + [H]   376
C-C   CS[CH]CN(C)C + [CH3]    340
C-N   [CH2]C(C)SC + C[N]C     325
C-N   C[N]CC(C)SC + [CH3]     323
C-C   C[CH]SC + [CH2]N(C)C    307
C-S   [CH3] + CC([S])CN(C)C   305
C-S   C[S] + C[CH]CN(C)C      297

CSC(N)C(=O)OCC(F)(F)F:

bond  radicals formed                  bond dissociation enthalpy (kJ/mol)
C-F   CSC(N)C(=O)OC[C](F)F + [F]       530
N-H   CSC([NH])C(=O)OCC(F)(F)F + [H]   426
C-H   CSC(N)C(=O)O[CH]C(F)(F)F + [H]   420
C-O   CSC(N)[C]=O + [O]CC(F)(F)F       420
C-C   [CH2]OC(=O)C(N)SC + F[C](F)F     404
C-H   [CH2]SC(N)C(=O)OCC(F)(F)F + [H]  397
C-C   CS[CH]N + O=[C]OCC(F)(F)F        355
C-H   CS[C](N)C(=O)OCC(F)(F)F + [H]    333
C-S   [CH3] + NC([S])C(=O)OCC(F)(F)F   317
C-N   CS[CH]C(=O)OCC(F)(F)F + [NH2]    307
C-S   C[S] + N[CH]C(=O)OCC(F)(F)F      225